Calculated enthalpies of homolysis (isolated molecules, 298.15 K, from a machine-learned potential, ±2 kJ/mol)

CC(C)CC(=O)OCCN

bond	radicals formed	enthalpy of homolysis (kJ/mol)
C-C	[CH2]OC(=O)CC(C)C + [CH2]N	346
C-C	C[CH]C + [CH2]C(=O)OCCN	355
C-N	[CH2]COC(=O)CC(C)C + [NH2]	364
C-C	[CH3] + C[CH]CC(=O)OCCN	373
C-O	CC(C)CC([O])=O + [CH2]CN	377
C-H	CC(C)CC(=O)OC[CH]N + [H]	379
C-C	[CH2]C(C)C + NCCO[C]=O	392
C-H	CC(C)[CH]C(=O)OCCN + [H]	397
C-H	C[C](C)CC(=O)OCCN + [H]	406
C-H	CC(C)CC(=O)O[CH]CN + [H]	416
C-O	CC(C)C[C]=O + NCC[O]	418
N-H	CC(C)CC(=O)OCC[NH] + [H]	422
C-H	[CH2]C(C)CC(=O)OCCN + [H]	427

CC(=O)OC1CCN(C(F)(F)F)C(=O)C1

bond	radicals formed	enthalpy of homolysis (kJ/mol)
C-O	CC([O])=O + O=C1C[CH]CCN1C(F)(F)F	378
C-H	CC(=O)OC1C[CH]N(C(F)(F)F)C(=O)C1 + [H]	394
C-C	[CH3] + O=[C]OC1CCN(C(F)(F)F)C(=O)C1	398
C-H	CC(=O)OC1[CH]C(=O)N(C(F)(F)F)CC1 + [H]	400
C-H	[CH2]C(=O)OC1CCN(C(F)(F)F)C(=O)C1 + [H]	412
C-N	CC(=O)OC1CC[N]C(=O)C1 + F[C](F)F	414
C-H	CC(=O)O[C]1CCN(C(F)(F)F)C(=O)C1 + [H]	418
C-H	CC(=O)OC1[CH]CN(C(F)(F)F)C(=O)C1 + [H]	422
C-O	C[C]=O + [O]C1CCN(C(F)(F)F)C(=O)C1	427
C-F	CC(=O)OC1CCN([C](F)F)C(=O)C1 + [F]	521

C#Cc1ccc(C=NC2CCCCC2)cn1

bond	radicals formed	enthalpy of homolysis (kJ/mol)
C-N	C#Cc1ccc(C=[N])cn1 + [CH]1CCCCC1	333
C-H	C#Cc1ccc(C=N[C]2CCCCC2)cn1 + [H]	338
C-H	C#Cc1ccc([C]=NC2CCCCC2)cn1 + [H]	412
C-H	C#Cc1ccc(C=NC2C[CH]CCC2)cn1 + [H]	414
C-H	C#Cc1ccc(C=NC2CC[CH]CC2)cn1 + [H]	415
C-H	C#Cc1ccc(C=NC2[CH]CCCC2)cn1 + [H]	419
C-H	C#Cc1ccc(C=NC2CCCCC2)[c]n1 + [H]	448
C-C	C#Cc1cc[c]cn1 + [CH]=NC1CCCCC1	448
C-H	C#Cc1c[c]c(C=NC2CCCCC2)cn1 + [H]	474
C-H	C#Cc1[c]cc(C=NC2CCCCC2)cn1 + [H]	476
C-H	[C]#Cc1ccc(C=NC2CCCCC2)cn1 + [H]	553
C-C	[C]#C + [c]1ccc(C=NC2CCCCC2)cn1	558

NC(=O)c1cc2ccc(Cl)cc2o1

bond	radicals formed	enthalpy of homolysis (kJ/mol)
C-Cl	NC(=O)c1cc2cc[c]cc2o1 + [Cl]	404
C-N	[NH2] + O=[C]c1cc2ccc(Cl)cc2o1	424
C-C	N[C]=O + Clc1ccc2c[c]oc2c1	458
N-H	[NH]C(=O)c1cc2ccc(Cl)cc2o1 + [H]	476
C-H	NC(=O)c1cc2[c]cc(Cl)cc2o1 + [H]	477
C-H	NC(=O)c1cc2c[c]c(Cl)cc2o1 + [H]	481
C-H	NC(=O)c1cc2ccc(Cl)[c]c2o1 + [H]	489
C-H	NC(=O)c1[c]c2ccc(Cl)cc2o1 + [H]	509